## Calculated geometry of COC(=O)c1cc(CNc2ccccc2/C=N/O)cc(C(F)F)c1, C17H16F2N2O3 (gas phase, Å, at the energy minimum)

Rotational constants (GHz): 0.323, 0.132, 0.095

40
COC(=O)c1cc(CNc2ccccc2/C=N/O)cc(C(F)F)c1
C -3.2580 -1.1039 -4.3364
O -3.2831 -0.5270 -3.0237
C -2.1124 -0.5459 -2.3857
O -1.1000 -0.9976 -2.8755
C -2.1913 0.0290 -1.0171
C -0.9893 0.1948 -0.3374
C -0.9671 0.6265 0.9836
C 0.3307 0.7478 1.7507
N 1.3231 -0.1368 1.1943
C 2.6710 0.0225 1.3627
C 3.1937 0.7108 2.4659
C 4.5635 0.8223 2.6516
C 5.4528 0.2504 1.7464
C 4.9459 -0.4141 0.6404
C 3.5715 -0.5310 0.4143
C 3.1534 -1.1530 -0.8373
N 1.9244 -1.2486 -1.1912
O 1.7776 -1.8089 -2.4544
C -2.1798 0.9322 1.6001
C -3.3817 0.8026 0.9104
C -4.6725 1.1856 1.5761
F -5.6847 0.3907 1.1436
F -4.5817 1.0320 2.9218
C -3.3989 0.3430 -0.4028
H -2.5580 -0.5654 -4.9687
H -2.9618 -2.1477 -4.2802
H -4.2696 -1.0097 -4.7121
H -0.0815 -0.0430 -0.8707
H 0.1344 0.5206 2.8029
H 0.6838 1.7860 1.7116
H 1.0766 -0.6310 0.3517
H 2.5162 1.1388 3.1913
H 4.9376 1.3532 3.5159
H 6.5191 0.3309 1.8949
H 5.6230 -0.8412 -0.0884
H 3.9304 -1.5082 -1.5114
H 0.8343 -1.6843 -2.6299
H -2.1932 1.2524 2.6334
H -4.9653 2.2180 1.3850
H -4.3330 0.2072 -0.9259